## Proton affinities, computed (gas phase, 298.15 K, machine-learned potential, ±2 kJ/mol)

### NC(=O)C1CN(C(N)=O)CCO1

ion formed	atom	proton affinity (kJ/mol)
NC(=O)C1CN(C(N)=[OH+])CCO1	O	949
NC(=O)N1CCOC(C(N)=[OH+])C1	O	900

### CC(=O)C1CC1N(C)C

ion formed	atom	proton affinity (kJ/mol)
CC(=O)C1CC1[NH+](C)C	N	977

### Cc1ccccc1CNc1ncnc2nsnc12

ion formed	atom	proton affinity (kJ/mol)
Cc1ccccc1CNc1nc[nH+]c2nsnc12	N	959
Cc1ccccc1CNc1[nH+]cnc2nsnc12	N	944
Cc1ccccc1CNc1ncnc2[nH+]snc12	N	877
Cc1ccccc1C[NH2+]c1ncnc2nsnc12	N	856
Cc1ccccc1CNc1ncnc2ns[nH+]c12	N	845

### O=C(O)C=COCc1ccc(C(F)(F)F)cc1

ion formed	atom	proton affinity (kJ/mol)
OC(=[OH+])C=COCc1ccc(C(F)(F)F)cc1	O	857

### CN(C)CC(=O)C=CCC(F)(F)F

ion formed	atom	proton affinity (kJ/mol)
C[NH+](C)CC(=O)C=CCC(F)(F)F	N	961

### C=CCNC=CSC

ion formed	atom	proton affinity (kJ/mol)
C=CC[NH2+]C=CSC	N	921
C=CCNC=C[SH+]C	S	887

### CC(=O)Nc1nc(CO)co1

ion formed	atom	proton affinity (kJ/mol)
CC(=O)Nc1[nH+]c(CO)co1	N	948
CC(=[OH+])Nc1nc(CO)co1	O	901

### O=[N+]([O-])c1ncno1

ion formed	atom	proton affinity (kJ/mol)
O=[N+]([O-])c1[nH+]cno1	N	752
O=[N+]([O-])c1nc[nH+]o1	N	728

### Brc1cc(Oc2ccccc2)n[nH]1

ion formed	atom	proton affinity (kJ/mol)
Brc1cc(Oc2ccccc2)[nH+][nH]1	N	908
Brc1cc([OH+]c2ccccc2)n[nH]1	O	775

### Cc1ccc(C(=O)CCC(=O)CF)cc1

ion formed	atom	proton affinity (kJ/mol)
Cc1ccc(C(=[OH+])CCC(=O)CF)cc1	O	908

### OCc1cnc(F)nc1

ion formed	atom	proton affinity (kJ/mol)
OCc1cnc(F)[nH+]c1	N	874
[OH2+]Cc1cnc(F)nc1	O	743

### CC(=O)NCC(=O)c1cccc(N(C)C)c1

ion formed	atom	proton affinity (kJ/mol)
CC(=O)NCC(=O)c1cccc([NH+](C)C)c1	N	947
CC(=[OH+])NCC(=O)c1cccc(N(C)C)c1	O	932
CC(=O)NCC(=[OH+])c1cccc(N(C)C)c1	O	931